## Conformers, calculated (gas phase, atoms numbered as in the SMILES, hydrogens last, from a machine-learned potential, ±0.1 kcal/mol)

### FC(F)[C@@H](O[C@H]1NC[C@@H]2CCCC[C@H]2N1)c1[nH]cc2ccccc12

conformer: shape | energy above the lowest (kcal/mol)
1: F1-C2-C4-O5 173°; C2-C4-O5-C6 -176°; C4-O5-C6-N7 66°; C2-C4-C16-N17 -51°; O5 on C6 equatorial; C10 on C9 equatorial; C13 on C14 equatorial; C8 on C9 equatorial; N15 on C14 equatorial | 0.00
2: F1-C2-C4-O5 -59°; C2-C4-O5-C6 -118°; C4-O5-C6-N7 179°; C2-C4-C16-N17 -53°; O5 on C6 equatorial; C10 on C9 equatorial; C13 on C14 equatorial; C8 on C9 equatorial; N15 on C14 equatorial | 1.94
3: F1-C2-C4-O5 156°; C2-C4-O5-C6 58°; C4-O5-C6-N7 126°; C2-C4-C16-N17 -123°; O5 on C6 equatorial; C10 on C9 equatorial; C13 on C14 equatorial; C8 on C9 equatorial; N15 on C14 equatorial; hydrogen bond N17-H···N7 2.02 Å | 2.45
4: F1-C2-C4-O5 172°; C2-C4-O5-C6 -175°; C4-O5-C6-N7 65°; C2-C4-C16-N17 95°; O5 on C6 equatorial; C10 on C9 equatorial; C13 on C14 equatorial; C8 on C9 equatorial; N15 on C14 equatorial | 2.53
5: F1-C2-C4-O5 -70°; C2-C4-O5-C6 -171°; C4-O5-C6-N7 -78°; C2-C4-C16-N17 -58° | 6.56

### N#C[C@@](N)(CO)c1ccco1

1: C2-C3-N4-H12 -51°; C2-C3-C5-O6 -61°; C3-C5-O6-H16 75°; C2-C3-C7-C8 138° | 0.00
2: C2-C3-N4-H12 42°; C2-C3-C5-O6 -177°; C3-C5-O6-H16 42°; C2-C3-C7-C8 -118°; hydrogen bond O6-H···N4 2.25 Å | 0.72
3: C2-C3-N4-H12 -166°; C2-C3-C5-O6 -61°; C3-C5-O6-H16 -44°; C2-C3-C7-C8 -6°; hydrogen bond O6-H···N4 2.24 Å | 0.95
4: C2-C3-N4-H12 50°; C2-C3-C5-O6 -180°; C3-C5-O6-H16 43°; C2-C3-C7-C8 132°; hydrogen bond O6-H···N4 2.29 Å | 1.24
5: C2-C3-N4-H12 165°; C2-C3-C5-O6 -173°; C3-C5-O6-H16 -65°; C2-C3-C7-C8 7° | 1.48

### CC[C@@](C)(CSc1c[nH]nn1)CC(=O)Nc1ccc(C(F)F)cc1

1: C1-C2-C3-C4 57°; C2-C3-C5-S6 -169°; C3-C5-S6-C7 -128°; C5-S6-C7-C8 -134°; C2-C3-C12-C13 -38°; hydrogen bond N15-H···N11 2.04 Å | 0.00
2: C1-C2-C3-C4 -160°; C2-C3-C5-S6 -168°; C3-C5-S6-C7 -124°; C5-S6-C7-C8 -135°; C2-C3-C12-C13 -38°; hydrogen bond N15-H···N11 2.03 Å | 0.62
3: C1-C2-C3-C4 -63°; C2-C3-C5-S6 38°; C3-C5-S6-C7 71°; C5-S6-C7-C8 105°; C2-C3-C12-C13 35°; hydrogen bond N15-H···N11 2.14 Å | 3.14
4: C1-C2-C3-C4 -54°; C2-C3-C5-S6 -180°; C3-C5-S6-C7 -98°; C5-S6-C7-C8 -95°; C2-C3-C12-C13 71° | 5.35
5: C1-C2-C3-C4 63°; C2-C3-C5-S6 -65°; C3-C5-S6-C7 -91°; C5-S6-C7-C8 152°; C2-C3-C12-C13 -62° | 5.45

### C/N=C/C=C/O

1: N2-C3-C4-C5 -180°; C4-C5-O6-H13 0° | 0.00
2: N2-C3-C4-C5 0°; C4-C5-O6-H13 0° | 2.50
3: N2-C3-C4-C5 180°; C4-C5-O6-H13 -179° | 3.30
4: N2-C3-C4-C5 1°; C4-C5-O6-H13 180° | 5.12

### C/N=C\C=C\O

1: N2-C3-C4-C5 -180°; C4-C5-O6-H13 0° | 0.00
2: N2-C3-C4-C5 180°; C4-C5-O6-H13 179° | 0.97
3: N2-C3-C4-C5 28°; C4-C5-O6-H13 1° | 3.61
4: N2-C3-C4-C5 29°; C4-C5-O6-H13 -179° | 4.70

### C=CC[C@@H](C=O)CCC(C)=O

1: C1-C2-C3-C4 124°; C2-C3-C4-C5 170°; C3-C4-C5-O6 121°; C3-C4-C7-C8 170°; C4-C7-C8-C9 -68° | 0.00
2: C1-C2-C3-C4 -7°; C2-C3-C4-C5 162°; C3-C4-C5-O6 118°; C3-C4-C7-C8 173°; C4-C7-C8-C9 -68° | 0.09
3: C1-C2-C3-C4 -120°; C2-C3-C4-C5 -68°; C3-C4-C5-O6 123°; C3-C4-C7-C8 167°; C4-C7-C8-C9 -69° | 0.28
4: C1-C2-C3-C4 119°; C2-C3-C4-C5 64°; C3-C4-C5-O6 -138°; C3-C4-C7-C8 -177°; C4-C7-C8-C9 82° | 0.79
5: C1-C2-C3-C4 121°; C2-C3-C4-C5 178°; C3-C4-C5-O6 14°; C3-C4-C7-C8 -64°; C4-C7-C8-C9 -80° | 0.84